Bond dissociation enthalpies (computed, isolated molecules, 298.15 K, ±0.5 kcal/mol)

CC(C)CC=CC(=O)O:

bond	radicals formed	bond dissociation enthalpy (kcal/mol)
C-H	CC(C)CC=[C]C(=O)O + [H]	112.8
O-H	CC(C)CC=CC([O])=O + [H]	109.4
C-O	CC(C)CC=C[C]=O + [OH]	108.5
C-H	CC(C)C[C]=CC(=O)O + [H]	108.5
C-C	[CH]=CCC(C)C + O=[C]O	105.9
C-C	[CH2]C(C)C + [CH]=CC(=O)O	103.6
C-H	[CH2]C(C)CC=CC(=O)O + [H]	101.8
C-H	C[C](C)CC=CC(=O)O + [H]	97.2
C-C	[CH3] + C[CH]CC=CC(=O)O	89.0
C-H	CC(C)[CH]C=CC(=O)O + [H]	83.8
C-C	C[CH]C + [CH2]C=CC(=O)O	72.0

CC(C)CC=CC(C)(C)C:

bond	radicals formed	bond dissociation enthalpy (kcal/mol)
C-H	CC(C)CC=[C]C(C)(C)C + [H]	108.2
C-H	CC(C)C[C]=CC(C)(C)C + [H]	107.5
C-H	[CH2]C(C)(C)C=CCC(C)C + [H]	102.3
C-H	[CH2]C(C)CC=CC(C)(C)C + [H]	101.9
C-C	[CH2]C(C)C + [CH]=CC(C)(C)C	100.7
C-C	[CH]=CCC(C)C + C[C](C)C	98.1
C-H	C[C](C)CC=CC(C)(C)C + [H]	97.2
C-C	[CH3] + C[CH]CC=CC(C)(C)C	88.9
C-H	CC(C)[CH]C=CC(C)(C)C + [H]	86.3
C-C	C[CH]C + [CH2]C=CC(C)(C)C	73.9
C-C	C[C](C)C=CCC(C)C + [CH3]	73.8

CC(C)CC=CC(F)(F)F:

bond	radicals formed	bond dissociation enthalpy (kcal/mol)
C-F	CC(C)CC=C[C](F)F + [F]	117.4
C-H	CC(C)CC=[C]C(F)(F)F + [H]	113.7
C-C	[CH]=CCC(C)C + F[C](F)F	110.5
C-H	CC(C)C[C]=CC(F)(F)F + [H]	109.5
C-C	[CH2]C(C)C + [CH]=CC(F)(F)F	103.9
C-H	[CH2]C(C)CC=CC(F)(F)F + [H]	101.8
C-H	C[C](C)CC=CC(F)(F)F + [H]	97.3
C-C	[CH3] + C[CH]CC=CC(F)(F)F	89.0
C-H	CC(C)[CH]C=CC(F)(F)F + [H]	86.3
C-C	C[CH]C + [CH2]C=CC(F)(F)F	74.5

CC(C)CC=CCC#N:

bond	radicals formed	bond dissociation enthalpy (kcal/mol)
C-H	CC(C)CC=[C]CC#N + [H]	110.6
C-H	CC(C)C[C]=CCC#N + [H]	109.4
C-C	[CH2]C=CCC(C)C + [C]#N	106.1
C-C	[CH2]C(C)C + [CH]=CCC#N	102.9
C-H	[CH2]C(C)CC=CCC#N + [H]	101.8
C-H	C[C](C)CC=CCC#N + [H]	97.5
C-C	[CH]=CCC(C)C + [CH2]C#N	94.6
C-C	[CH3] + C[CH]CC=CCC#N	89.3
C-H	CC(C)[CH]C=CCC#N + [H]	86.8
C-H	CC(C)CC=C[CH]C#N + [H]	80.9
C-C	C[CH]C + [CH2]C=CCC#N	74.2